**Isomers of C8H16N2 (calculated, gas phase, 298.15 K, machine-learned potential, ±1.9 kJ/mol)**

| isomer | relative enthalpy (kJ/mol) |
| --- | --- |
| C=CN1CCC(CN)CC1 | 0 |
| NN1CCC(C2CC2)CC1 | 99 |
| C=CN1CCN(CC)CC1 | 37 |
| NC1CCN(C2CC2)CC1 | 33 |